## Deprotonation enthalpies of CC(C)(C)CC(C)(C)C(N)=O (calculated, isolated molecules, 298.15 K, ±0.5 kcal/mol)

ion formed: atom, deprotonation enthalpy (kcal/mol)
CC(C)(C)CC(C)(C)C([NH-])=O: N, 356.6